Geometry and vibrations (computed, isolated molecules, Å, at the energy minimum):

C[C@H]1CC[C@](C(C)(C)C)(C(F)(F)F)[C@H]1N, C11H20F3N:

Vibrational wavenumbers, cm⁻¹: 77, 104, 118, 148, 190, 204, 225, 232, 246, 255, 266, 281, 302, 308, 323, 328, 346, 362, 379, 395, 415, 440, 496, 537, 544, 577, 585, 630, 686, 732, 809, 827, 856, 881, 927, 944, 949, 959, 967, 983, 1012, 1023, 1045, 1061, 1073, 1104, 1108, 1132, 1147, 1182, 1199, 1207, 1227, 1251, 1259, 1267, 1295, 1316, 1322, 1345, 1363, 1388, 1398, 1400, 1408, 1425, 1438, 1457, 1485, 1494, 1496, 1501, 1508, 1512, 1515, 1522, 1525, 1541, 1657, 3018, 3036, 3040, 3046, 3048, 3051, 3062, 3078, 3101, 3106, 3112, 3113, 3120, 3127, 3148, 3155, 3162, 3168, 3487, 3568
Zero-point energy: 8.318 eV
Entropy at 298.15 K (vibrations below 60 cm^-1 counted as 60): 499.7 J/(mol K)
Rotational constants (GHz): 0.766, 0.602, 0.500

35
C[C@H]1CC[C@](C(C)(C)C)(C(F)(F)F)[C@H]1N C11H20F3N
C -2.1519 -1.0367 1.5026
C -0.6868 -0.9378 1.9097
C 0.1527 -2.0802 1.3379
C 0.5044 -1.6074 -0.0735
C 0.7025 -0.0679 0.0008
C 0.1324 0.6470 -1.2866
C 0.6306 -0.0267 -2.5790
C 0.5161 2.1297 -1.3831
C -1.3982 0.5591 -1.3345
C 2.2020 0.2063 0.1693
F 2.7556 -0.6104 1.0871
F 2.4447 1.4580 0.6015
F 2.9281 0.0389 -0.9410
C 0.0860 0.2974 1.4164
N -0.6850 1.5352 1.4996
H -2.6184 -1.8614 2.0416
H -2.7030 -0.1264 1.7353
H -2.2703 -1.2269 0.4394
H -0.6455 -0.9403 3.0021
H -0.3872 -3.0268 1.3297
H 1.0575 -2.2152 1.9289
H -0.3296 -1.8161 -0.7399
H 1.3745 -2.1151 -0.4868
H 0.4261 -1.0963 -2.5918
H 0.0896 0.4157 -3.4163
H 1.6905 0.1230 -2.7551
H 0.0647 2.5388 -2.2878
H 0.1419 2.7072 -0.5425
H 1.5912 2.2742 -1.4610
H -1.8563 0.9956 -0.4536
H -1.7406 -0.4684 -1.4532
H -1.7395 1.1078 -2.2132
H 0.9435 0.3497 2.0918
H -1.1682 1.5499 2.3900
H -0.0541 2.3268 1.5152

C[C@H]1CC[C@](C(C)(C)C)(C(F)(F)F)[C@@H]1N, C11H20F3N:

Vibrational wavenumbers, cm⁻¹: 80, 94, 117, 156, 192, 206, 220, 228, 235, 262, 274, 294, 298, 307, 322, 333, 345, 364, 382, 394, 421, 432, 483, 518, 537, 553, 580, 619, 664, 747, 795, 845, 858, 890, 920, 944, 948, 954, 966, 990, 1006, 1027, 1032, 1064, 1080, 1090, 1132, 1144, 1157, 1172, 1193, 1207, 1241, 1247, 1260, 1271, 1280, 1300, 1318, 1354, 1362, 1377, 1397, 1406, 1411, 1414, 1434, 1442, 1489, 1491, 1499, 1500, 1505, 1509, 1513, 1520, 1528, 1532, 1667, 3022, 3028, 3039, 3040, 3040, 3044, 3068, 3077, 3097, 3102, 3102, 3109, 3114, 3123, 3124, 3129, 3133, 3151, 3529, 3614
Zero-point energy: 8.308 eV
Entropy at 298.15 K (vibrations below 60 cm^-1 counted as 60): 500.6 J/(mol K)
Rotational constants (GHz): 0.772, 0.576, 0.489

35
C[C@H]1CC[C@](C(C)(C)C)(C(F)(F)F)[C@@H]1N C11H20F3N
C -2.9386 1.6938 -0.2932
C -2.1218 0.4904 0.1350
C -1.9445 -0.5730 -0.9399
C -0.8240 -1.4545 -0.3924
C 0.1430 -0.4979 0.3676
C 1.4977 -0.2662 -0.3960
C 2.4073 -1.4994 -0.3633
C 1.2192 0.0491 -1.8729
C 2.2920 0.9215 0.1660
C 0.3495 -1.1232 1.7442
F -0.7998 -1.1308 2.4524
F 1.2538 -0.4980 2.5113
F 0.7363 -2.4062 1.6783
C -0.6777 0.8476 0.4905
N -0.6012 1.6457 1.6992
H -2.5122 2.1394 -1.1946
H -3.9679 1.4109 -0.5142
H -2.9467 2.4520 0.4877
H -2.5846 0.0291 1.0134
H -2.8551 -1.1370 -1.1378
H -1.6431 -0.0923 -1.8740
H -0.3121 -2.0373 -1.1541
H -1.2559 -2.1694 0.3061
H 1.8936 -2.3942 -0.7132
H 2.7922 -1.6977 0.6348
H 3.2603 -1.3235 -1.0195
H 0.6097 0.9423 -2.0039
H 0.7316 -0.7758 -2.3893
H 2.1713 0.2303 -2.3720
H 1.7376 1.8570 0.0867
H 2.5841 0.7739 1.2016
H 3.2026 1.0406 -0.4224
H -0.3184 1.4874 -0.3165
H -0.9234 1.1252 2.5026
H 0.3453 1.9402 1.8917

OC#CN1CO[C@H](C(F)(F)F)[C@@]2(Cl)C[C@@H]12, C8H7ClF3NO2:

Vibrational wavenumbers, cm⁻¹: 35, 58, 66, 92, 147, 186, 205, 230, 249, 278, 289, 297, 332, 370, 394, 421, 438, 451, 498, 545, 559, 590, 612, 699, 736, 815, 850, 872, 908, 948, 972, 1017, 1051, 1080, 1100, 1119, 1159, 1170, 1186, 1227, 1262, 1268, 1296, 1311, 1320, 1361, 1379, 1404, 1428, 1430, 1479, 1517, 2383, 3090, 3092, 3144, 3177, 3178, 3249, 3805
Zero-point energy: 4.081 eV
Entropy at 298.15 K (vibrations below 60 cm^-1 counted as 60): 491.5 J/(mol K)
Rotational constants (GHz): 1.020, 0.342, 0.284

22
OC#CN1CO[C@H](C(F)(F)F)[C@@]2(Cl)C[C@@H]12 C8H7ClF3NO2
O 3.1091 2.2931 -2.6587
C 2.1036 1.9908 -1.8630
C 1.2020 1.6089 -1.1661
N 0.1874 1.2460 -0.3368
C -0.9389 0.5876 -0.9432
O -0.7655 -0.8277 -0.9937
C -0.8448 -1.4260 0.2761
C -2.3092 -1.5119 0.7509
F -2.7426 -0.3931 1.3436
F -2.4650 -2.5148 1.6152
F -3.1135 -1.7484 -0.2839
C 0.0897 -0.7230 1.2497
Cl -0.1820 -1.0559 2.9516
C 1.5208 -0.5380 0.8546
C 0.6017 0.6540 0.9152
H 3.1732 3.2490 -2.7363
H -1.0302 0.9178 -1.9710
H -1.8401 0.8286 -0.3826
H -0.5285 -2.4611 0.1465
H 2.2607 -0.6578 1.6299
H 1.8001 -0.8606 -0.1391
H 0.7121 1.3424 1.7410

CC#C[C@H](C=O)/C=C/C(C)(C)C, C11H16O:

Vibrational wavenumbers, cm⁻¹: 10, 27, 56, 57, 76, 120, 136, 174, 235, 242, 281, 288, 301, 311, 339, 344, 366, 423, 448, 470, 489, 506, 613, 769, 828, 852, 945, 947, 956, 962, 973, 1009, 1043, 1052, 1056, 1058, 1060, 1069, 1182, 1220, 1238, 1247, 1298, 1316, 1343, 1353, 1397, 1402, 1404, 1420, 1428, 1486, 1491, 1492, 1493, 1494, 1510, 1510, 1526, 1709, 1782, 2317, 2944, 3025, 3027, 3032, 3051, 3065, 3102, 3104, 3108, 3109, 3112, 3112, 3126, 3126, 3131, 3174
Zero-point energy: 6.528 eV
Entropy at 298.15 K (vibrations below 60 cm^-1 counted as 60): 511.7 J/(mol K)
Rotational constants (GHz): 1.028, 0.524, 0.387

28
CC#C[C@H](C=O)/C=C/C(C)(C)C C11H16O
C -3.1776 3.0424 0.4792
C -2.2566 2.0738 1.0658
C -1.5127 1.2571 1.5509
C -0.5694 0.3248 2.1608
C 0.4704 1.1094 2.9551
O 0.8488 0.7947 4.0529
C 0.1980 -0.5204 1.1678
C 0.1815 -0.3436 -0.1523
C 0.9487 -1.1388 -1.1746
C 1.8571 -0.1755 -1.9449
C 1.7947 -2.2403 -0.5483
C -0.0572 -1.7604 -2.1482
H -3.6055 3.6815 1.2489
H -2.6631 3.6749 -0.2415
H -3.9920 2.5340 -0.0333
H -1.0814 -0.3266 2.8710
H 0.8850 1.9833 2.4228
H 0.8143 -1.2866 1.6218
H -0.4534 0.4410 -0.5562
H 2.3836 -0.7065 -2.7394
H 2.5965 0.2732 -1.2816
H 1.2766 0.6277 -2.4003
H 1.1760 -2.9550 -0.0052
H 2.3284 -2.7831 -1.3289
H 2.5337 -1.8309 0.1409
H -0.7136 -2.4606 -1.6317
H 0.4658 -2.2982 -2.9402
H -0.6767 -0.9915 -2.6113

CN(C)[C@H](C#N)Cc1ccccc1, C11H14N2:

Vibrational wavenumbers, cm⁻¹: 30, 53, 68, 87, 133, 190, 210, 248, 254, 267, 341, 361, 402, 411, 436, 492, 579, 591, 628, 629, 711, 760, 810, 822, 859, 886, 933, 988, 995, 1007, 1019, 1050, 1052, 1068, 1097, 1111, 1127, 1172, 1189, 1196, 1201, 1221, 1236, 1308, 1329, 1332, 1355, 1370, 1382, 1447, 1475, 1489, 1494, 1498, 1509, 1511, 1524, 1534, 1634, 1656, 2272, 2972, 2975, 3058, 3065, 3084, 3096, 3117, 3130, 3140, 3167, 3178, 3188, 3198, 3209
Zero-point energy: 6.238 eV
Entropy at 298.15 K (vibrations below 60 cm^-1 counted as 60): 468.3 J/(mol K)
Rotational constants (GHz): 1.730, 0.441, 0.403

27
CN(C)[C@H](C#N)Cc1ccccc1 C11H14N2
C -0.2801 1.0516 -3.2451
N -0.3407 -0.1209 -2.3844
C 0.4956 -1.1861 -2.9185
C -0.0233 0.2239 -1.0096
C 1.3807 0.6937 -0.8618
N 2.4898 1.0208 -0.8177
C -0.2937 -0.9246 -0.0276
C -0.2937 -0.4408 1.3962
C 0.8699 -0.4637 2.1628
C 0.8716 0.0357 3.4610
C -0.2924 0.5630 4.0075
C -1.4597 0.5879 3.2512
C -1.4573 0.0896 1.9542
H 0.7376 1.4538 -3.3407
H -0.6395 0.7817 -4.2358
H -0.9260 1.8312 -2.8444
H 0.3808 -2.0911 -2.3274
H 0.1685 -1.4035 -3.9329
H 1.5593 -0.9130 -2.9473
H -0.6662 1.0603 -0.7295
H -1.2667 -1.3375 -0.2933
H 0.4535 -1.7067 -0.1558
H 1.7807 -0.8655 1.7387
H 1.7816 0.0129 4.0434
H -0.2917 0.9505 5.0162
H -2.3702 0.9906 3.6719
H -2.3683 0.1062 1.3687